Conformers (calculated, isolated molecules, atoms numbered as in the SMILES, hydrogens last, from a machine-learned potential, ±0.1 kcal/mol)

C[C@]1(CS[C@H]2C[C@H]3CCC[C@@H]3CCCN2)CCON1C(=O)O:

conformer: shape, energy above the lowest (kcal/mol)
1: C1-C2-C3-S4 177°; C2-C3-S4-C5 -88°; C3-S4-C5-C6 124°; O18-N19-C20-O21 -180°; N19-C20-O22-H50 177°, 0.00
2: C1-C2-C3-S4 176°; C2-C3-S4-C5 -89°; C3-S4-C5-C6 133°; O18-N19-C20-O21 -176°; N19-C20-O22-H50 -6°; hydrogen bond O22-H···O18 1.93 Å, 0.99
3: C1-C2-C3-S4 -168°; C2-C3-S4-C5 -69°; C3-S4-C5-C6 174°; O18-N19-C20-O21 -178°; N19-C20-O22-H50 176°, 1.35
4: C1-C2-C3-S4 -69°; C2-C3-S4-C5 160°; C3-S4-C5-C6 -66°; O18-N19-C20-O21 165°; N19-C20-O22-H50 -176°, 2.68
5: C1-C2-C3-S4 -67°; C2-C3-S4-C5 157°; C3-S4-C5-C6 63°; O18-N19-C20-O21 -177°; N19-C20-O22-H50 176°, 3.33

C[C@]1(CS[C@H]2C[C@@H]3CCC[C@@H]3CCCN2)CCON1C(=O)O:

1: C1-C2-C3-S4 179°; C2-C3-S4-C5 -87°; C3-S4-C5-C6 117°; O18-N19-C20-O21 -176°; N19-C20-O22-H50 -6°; hydrogen bond O22-H···O18 1.93 Å, 0.00
2: C1-C2-C3-S4 172°; C2-C3-S4-C5 -158°; C3-S4-C5-C6 79°; O18-N19-C20-O21 167°; N19-C20-O22-H50 -176°, 0.77
3: C1-C2-C3-S4 -68°; C2-C3-S4-C5 150°; C3-S4-C5-C6 72°; O18-N19-C20-O21 -174°; N19-C20-O22-H50 -6°; hydrogen bond O22-H···O18 1.91 Å, 2.09
4: C1-C2-C3-S4 171°; C2-C3-S4-C5 -156°; C3-S4-C5-C6 171°; O18-N19-C20-O21 167°; N19-C20-O22-H50 -176°, 2.23
5: C1-C2-C3-S4 -179°; C2-C3-S4-C5 -167°; C3-S4-C5-C6 175°; O18-N19-C20-O21 -174°; N19-C20-O22-H50 -5°; hydrogen bond O22-H···O18 1.94 Å, 3.67

C[C@]1(CS[C@@H]2C[C@H]3CCC[C@H]3CCCN2)CCON1C(=O)O:

1: C1-C2-C3-S4 -177°; C2-C3-S4-C5 -83°; C3-S4-C5-C6 -53°; O18-N19-C20-O21 -179°; N19-C20-O22-H50 176°, 0.00
2: C1-C2-C3-S4 -172°; C2-C3-S4-C5 -72°; C3-S4-C5-C6 -50°; O18-N19-C20-O21 5°; N19-C20-O22-H50 -176°, 1.13
3: C1-C2-C3-S4 -62°; C2-C3-S4-C5 97°; C3-S4-C5-C6 -167°; O18-N19-C20-O21 4°; N19-C20-O22-H50 -177°, 2.51
4: C1-C2-C3-S4 -61°; C2-C3-S4-C5 -161°; C3-S4-C5-C6 -58°; O18-N19-C20-O21 3°; N19-C20-O22-H50 -177°, 2.63
5: C1-C2-C3-S4 180°; C2-C3-S4-C5 -94°; C3-S4-C5-C6 109°; O18-N19-C20-O21 -177°; N19-C20-O22-H50 -6°; hydrogen bond N15-H···O21 2.12 Å; hydrogen bond O22-H···O18 1.91 Å, 2.92

CSC/C=N/CC(C)=O:

1: C1-S2-C3-C4 68°; S2-C3-C4-N5 -111°; C4-N5-C6-C7 -102°; N5-C6-C7-C8 -160°, 0.00
2: C1-S2-C3-C4 67°; S2-C3-C4-N5 -111°; C4-N5-C6-C7 -127°; N5-C6-C7-C8 -33°, 0.16
3: C1-S2-C3-C4 70°; S2-C3-C4-N5 -108°; C4-N5-C6-C7 127°; N5-C6-C7-C8 30°, 0.28

C[Si](C)(C)[C@H](CN)CCO:

1: C1-Si2-C5-C6 -179°; Si2-C5-C6-N7 159°; C5-C6-N7-H23 -178°; Si2-C5-C8-C9 -168°; C5-C8-C9-O10 -74°; hydrogen bond O10-H···N7 1.85 Å, 0.00
2: C1-Si2-C5-C6 -64°; Si2-C5-C6-N7 -64°; C5-C6-N7-H23 72°; Si2-C5-C8-C9 58°; C5-C8-C9-O10 72°; hydrogen bond O10-H···N7 1.84 Å, 1.37
3: C1-Si2-C5-C6 -46°; Si2-C5-C6-N7 -74°; C5-C6-N7-H23 67°; Si2-C5-C8-C9 -175°; C5-C8-C9-O10 55°, 4.18
4: C1-Si2-C5-C6 -88°; Si2-C5-C6-N7 57°; C5-C6-N7-H23 63°; Si2-C5-C8-C9 79°; C5-C8-C9-O10 -62°, 4.33
5: C1-Si2-C5-C6 71°; Si2-C5-C6-N7 -76°; C5-C6-N7-H23 -178°; Si2-C5-C8-C9 -173°; C5-C8-C9-O10 174°, 4.69

C#CCC(=O)N=[N+]=[N-]:

1: C2-C3-C4-O5 0°; C3-C4-N6-N7 -180°, 0.00
2: C2-C3-C4-O5 -120°; C3-C4-N6-N7 -179°, 0.19